Isomers, computed (isolated molecules, 298.15 K)

C19H29NO (±4 kJ/mol):

isomer	enthalpy above the lowest of these (kJ/mol)
CC(C)(C)[C@H]1CCCCCC[C@H]1NC(=O)c1ccccc1	0
CC(=O)N[C@H]1CCCCCC[C@@H]1CCCc1ccccc1	1
CCO[C@H]1CC[C@H](N)[C@H]2C[C@@H](Cc3ccccc3)CC[C@@H]21	15
CC(C)(C)[C@]1([C@H](O)C2CCCCC2)CCc2ncccc21	25
OC[C@H]1CC[C@@H]2[C@H](CCc3ccccc3)CCC[C@H]2NC1	60
c1ccc2c(c1)CCC[C@H](COC1CCCNCCC1)C2	101
CC(C)CCOc1ccc(/C=N/C2CCCCCC2)cc1	105
COc1cccc(CCN2CCC[C@H]3CCCCC[C@H]32)c1	108
c1ccc(CCCN2CCCO[C@H]3CCCC[C@@H]3C2)cc1	117
C[C@H](O)c1cc(C(C)(C)C)cc2c1[C@H]1[C@@H]2CC[C@H]1N(C)C	133
CC(C)(C)c1c(/C=C\O)cccc1C[C@H]1CCCCNC1	166

C5H8O3S2 (±0.8 kJ/mol):

isomer	enthalpy above the lowest of these (kJ/mol)
C[S@](=O)CC(=C=O)[S@](C)=O	0
C[S@@](=O)C(=C=O)C[S@](C)=O	9

C6H12O2Si (±0.8 kJ/mol):

isomer	enthalpy above the lowest of these (kJ/mol)
O=C(O)[C@H]1CC[C@H]([SiH3])C1	0
O=C(O)[C@H]1CC[C@@H]([SiH3])C1	0

C10H13O3P (±1 kJ/mol):

isomer	enthalpy above the lowest of these (kJ/mol)
CP(C)[C@H]1COC(=O)[C@@H]1c1ccco1	0
CP(C)[C@H]1COC(=O)[C@H]1c1ccco1	7

C13H16N2O3 (±1.2 kJ/mol):

isomer	enthalpy above the lowest of these (kJ/mol)
C=C[C@H](OC/C=C/CN)c1ccc([N+](=O)[O-])cc1	0
C=C[C@H](OC/C=C\CN)c1ccc([N+](=O)[O-])cc1	7

C9H15N7O5S2 (±1.4 kJ/mol):

isomer	enthalpy above the lowest of these (kJ/mol)
C[C@H]1CN(/C=N/O)[C@]1(N[C@H]1COCS1)S(=O)(=O)Nc1nnon1	0
C[C@H]1CN(/C=N/O)[C@@]1(N[C@@H]1COCS1)S(=O)(=O)Nc1nnon1	8
C[C@H]1CN(/C=N\O)[C@]1(N[C@H]1COCS1)S(=O)(=O)Nc1nnon1	14
C[C@H]1CN(/C=N\O)[C@]1(N[C@@H]1COCS1)S(=O)(=O)Nc1nnon1	19